Bond dissociation enthalpies, computed (gas phase, 298.15 K, machine-learned potential, ±0.5 kcal/mol)

Nc1cccc(OCO)c1

bond	radicals formed	bond dissociation enthalpy (kcal/mol)
C-H	Nc1[c]ccc(OCO)c1 + hydrogen atom ([H])	114.1
C-H	Nc1[c]c(OCO)ccc1 + hydrogen atom ([H])	113.6
C-H	Nc1cc[c]c(OCO)c1 + hydrogen atom ([H])	113.4
C-H	Nc1c[c]cc(OCO)c1 + hydrogen atom ([H])	112.4
O-H	Nc1cccc(OC[O])c1 + hydrogen atom ([H])	105.5
C-N	amino radical ([NH2]) + OCOc1c[c]ccc1	104.1
C-O	Nc1c[c]ccc1 + [O]CO	99.9
C-O	[CH2]Oc1cccc(N)c1 + hydroxyl radical ([OH])	98.0
C-H	Nc1cccc(O[CH]O)c1 + hydrogen atom ([H])	96.5
N-H	[NH]c1cccc(OCO)c1 + hydrogen atom ([H])	90.8
C-O	Nc1cccc([O])c1 + [CH2]O	69.0

Nc1cccc(OCS)c1

bond	radicals formed	bond dissociation enthalpy (kcal/mol)
C-H	Nc1[c]ccc(OCS)c1 + hydrogen atom ([H])	114.2
C-H	Nc1[c]c(OCS)ccc1 + hydrogen atom ([H])	112.7
C-H	Nc1cc[c]c(OCS)c1 + hydrogen atom ([H])	112.7
C-H	Nc1c[c]cc(OCS)c1 + hydrogen atom ([H])	112.5
C-N	amino radical ([NH2]) + SCOc1c[c]ccc1	104.2
C-O	Nc1c[c]ccc1 + [O]CS	100.4
C-H	Nc1cccc(O[CH]S)c1 + hydrogen atom ([H])	93.7
N-H	[NH]c1cccc(OCS)c1 + hydrogen atom ([H])	90.7
S-H	Nc1cccc(OC[S])c1 + hydrogen atom ([H])	86.8
C-S	[CH2]Oc1cccc(N)c1 + sulfanyl radical ([SH])	72.1
C-O	Nc1cccc([O])c1 + [CH2]S	59.4